Tautomers (calculated, gas phase, 298.15 K, machine-learned potential, ±0.4 kcal/mol)

tautomer A	tautomer B	ΔH (A to B) (kcal/mol)	ΔG (A to B) (kcal/mol)
NC(=CC1CCC1)CF	N=C(CF)CC1CCC1	-1.5	-1.4
NC(=CF)CC1CCC1	N=C(CF)CC1CCC1	-2.0	-2.0
NC(=CF)c1cccs1	N=C(CF)c1cccs1	-1.0	-1.0
NC=C(N)C1CCC1	N=C(CN)C1CCC1	-0.6	-0.5
N=CC(N)C1CCC1	N=C(CN)C1CCC1	-2.8	-3.2
NCC(N)=C1CCC1	N=C(CN)C1CCC1	-3.6	-3.2
N=CC(N)CO	N=C(CN)CO	-2.5	-3.1
NC=C(N)CO	N=C(CN)CO	-1.5	-1.3
NCC(N)C=O	N=C(CN)CO	1.9	1.7
NCC(N)=CO	N=C(CN)CO	-2.3	-2.4
NC(O)=CC(N)=CO	N=C(CO)CC(N)=O	-19.2	-19.7
NC(=O)C=C(N)CO	N=C(CO)CC(N)=O	4.8	5.0
N=C(O)CC(N)=CO	N=C(CO)CC(N)=O	-13.5	-12.6
NC(=O)CC(N)C=O	N=C(CO)CC(N)=O	3.2	3.2
NC(=CO)CCCl	N=C(CO)CCCl	-1.8	-1.1
NC(C=O)CCCl	N=C(CO)CCCl	3.7	3.9
NC(=CCCl)CO	N=C(CO)CCCl	-1.2	-1.4